## Computed proton affinities (isolated molecules, 298.15 K, ±0.5 kcal/mol)

### CC(=O)N1CCN(Cl)CC1

ion formed	atom	proton affinity (kcal/mol)
CC(=[OH+])N1CCN(Cl)CC1	O	215.1
CC(=O)N1CC[NH+](Cl)CC1	N	207.3

### CC(=O)N1CCN(N(C)C)CC1

ion formed	atom	proton affinity (kcal/mol)
CC(=O)N1CC[NH+](N(C)C)CC1	N	223.8
CC(=O)N1CCN([NH+](C)C)CC1	N	223.6
CC(=[OH+])N1CCN(N(C)C)CC1	O	220.8

### CC(=O)N1CCN(N)CC1

ion formed	atom	proton affinity (kcal/mol)
CC(=[OH+])N1CCN(N)CC1	O	219.1
CC(=O)N1CC[NH+](N)CC1	N	219.1
CC(=O)N1CCN([NH3+])CC1	N	211.2

### CC(=O)N1CCN(O)CC1

ion formed	atom	proton affinity (kcal/mol)
CC(=[OH+])N1CCN(O)CC1	O	219.1
CC(=O)N1CC[NH+](O)CC1	N	212.3

### CC(=O)N1CCN(S(C)(=O)=O)CC1

ion formed	atom	proton affinity (kcal/mol)
CC(=[OH+])N1CCN(S(C)(=O)=O)CC1	O	218.6
CC(=O)N1CCN(S(C)(=O)=[OH+])CC1	O	194.1

### CC(=O)N1CCN(c2ccccc2)CC1

ion formed	atom	proton affinity (kcal/mol)
CC(=O)N1CC[NH+](c2ccccc2)CC1	N	223.9
CC(=[OH+])N1CCN(c2ccccc2)CC1	O	219.9